Conformers of COc1ccc([C@H]2CC[C@H]([N+](=O)[O-])CC2)cc1 (calculated, isolated molecules, atoms numbered as in the SMILES, hydrogens last, machine-learned potential, ±0.4 kJ/mol)

conformer: shape, relative energy (kJ/mol)
1: C1-O2-C3-C4 1°; C5-C6-C7-C8 118°; C9-C10-N11-O12 119°; C6 on C7 equatorial; N11 on C10 equatorial, 0.00
2: C1-O2-C3-C4 -1°; C5-C6-C7-C8 -61°; C9-C10-N11-O12 119°; C6 on C7 equatorial; N11 on C10 equatorial, 0.57
3: C1-O2-C3-C4 -180°; C5-C6-C7-C8 -65°; C9-C10-N11-O12 -67°, 27.71
4: C1-O2-C3-C4 0°; C5-C6-C7-C8 -38°; C9-C10-N11-O12 -58°, 28.10